Geometry and vibrations of O=C(N[C@@H]1C[C@@]23CCCC[C@@H]2CNC[C@H]13)c1ccno1, C15H21N3O2, computed (gas phase, Å, at the energy minimum)

41
C15H21N3O2
N -3.9409 3.5637 -1.5332
C 1.0416 0.7684 -0.0043
H -0.1393 -0.7679 2.8520
H 2.6705 -1.1426 -1.0802
H 1.3561 0.4960 -1.0128
C 3.2331 -0.4976 1.5007
H -0.0544 -1.0618 -1.7999
H 2.3002 2.5198 0.0832
H -5.2383 3.4266 -3.1192
C -4.6161 2.8862 -2.4263
C -0.3363 -1.4256 0.3185
C 2.1463 1.5988 0.6471
C -0.1020 -1.8938 -1.0964
N 1.1940 -2.6029 -1.0876
C 2.3068 -1.9204 -0.4084
C -3.5336 1.3887 -1.2849
C -2.9012 0.1995 -0.6615
C 3.4447 0.8055 0.7331
C 2.0368 -1.2985 0.9891
H 3.0600 -0.2567 2.5539
H -1.9682 1.4170 0.6709
H 0.1418 1.3690 -0.1233
C -1.4081 -0.6081 1.0749
H 4.1362 -1.1122 1.4651
H -0.2664 0.9204 2.3114
H 3.1167 -2.6464 -0.3201
H -4.8059 0.6854 -2.9055
C -0.2370 -0.1195 1.9821
C 0.7571 -0.4834 0.8389
O -3.1481 -0.9214 -1.0739
H 4.2209 1.3972 1.2205
C -4.3996 1.4889 -2.3212
H -0.2573 -2.3276 0.9384
H 1.8375 -2.1180 1.6890
H 3.8027 0.5956 -0.2775
H -2.1751 -1.2143 1.5549
H -0.8667 -2.5801 -1.4537
H 1.8364 1.8934 1.6552
O -3.2432 2.6103 -0.7973
H 1.0483 -3.4994 -0.6408
N -2.0499 0.4677 0.3490

Harmonic vibrations (cm^-1): 30, 33, 51, 74, 130, 142, 162, 179, 195, 212, 232, 272, 293, 316, 330, 374, 406, 407, 454, 458, 475, 494, 503, 530, 585, 596, 622, 637, 683, 756, 774, 796, 814, 824, 839, 846, 862, 885, 891, 918, 919, 923, 926, 935, 942, 972, 986, 1001, 1011, 1018, 1026, 1036, 1057, 1076, 1094, 1112, 1138, 1160, 1167, 1176, 1185, 1200, 1201, 1225, 1236, 1241, 1255, 1260, 1286, 1299, 1306, 1312, 1319, 1336, 1348, 1363, 1365, 1372, 1380, 1382, 1391, 1399, 1407, 1431, 1479, 1486, 1488, 1494, 1497, 1500, 1506, 1510, 1522, 1551, 1651, 1738, 2984, 3000, 3014, 3018, 3032, 3046, 3047, 3055, 3059, 3064, 3074, 3076, 3080, 3094, 3111, 3114, 3120, 3257, 3296, 3514, 3628
Zero-point energy: 929.2 kJ/mol
Entropy at 298.15 K (vibrations below 60 cm^-1 counted as 60): 544.0 J/(mol K)
Rotational constants (GHz): 0.696, 0.196, 0.175